Computed conformers (isolated molecules, atoms numbered as in the SMILES, hydrogens last, from a machine-learned potential, ±0.1 kcal/mol):

**C#CCN(C)[C@]1(C(C)(C)CC(=O)OC(N)=O)CCC[C@H]1C(=O)OC**

conformer: shape, ΔE (kcal/mol)
1: C2-C3-N4-C5 -50°; C3-N4-C6-C7 127°; N4-C6-C7-C8 -178°; C6-C7-C10-C11 56°; C7-C10-C11-O12 -119°, 0.00
2: C2-C3-N4-C5 73°; C3-N4-C6-C7 90°; N4-C6-C7-C8 -172°; C6-C7-C10-C11 -55°; C7-C10-C11-O12 110°; hydrogen bond N15-H···O12 1.86 Å, 0.43
3: C2-C3-N4-C5 -69°; C3-N4-C6-C7 -90°; N4-C6-C7-C8 -175°; C6-C7-C10-C11 -178°; C7-C10-C11-O12 -78°; hydrogen bond N15-H···O12 1.87 Å, 1.63
4: C2-C3-N4-C5 -71°; C3-N4-C6-C7 -89°; N4-C6-C7-C8 -176°; C6-C7-C10-C11 -60°; C7-C10-C11-O12 121°; hydrogen bond N15-H···O12 1.88 Å, 2.01
5: C2-C3-N4-C5 52°; C3-N4-C6-C7 -88°; N4-C6-C7-C8 165°; C6-C7-C10-C11 54°; C7-C10-C11-O12 -109°; hydrogen bond N15-H···O12 1.89 Å, 3.95

**C#CCN(C)[C@]1(C(C)(C)CC(=O)OC(N)=O)CCC[C@@H]1C(=O)OC**

1: C2-C3-N4-C5 -66°; C3-N4-C6-C7 62°; N4-C6-C7-C8 -81°; C6-C7-C10-C11 -78°; C7-C10-C11-O12 113°; hydrogen bond N15-H···O12 1.88 Å, 0.00
2: C2-C3-N4-C5 -74°; C3-N4-C6-C7 -95°; N4-C6-C7-C8 -178°; C6-C7-C10-C11 -71°; C7-C10-C11-O12 112°, 0.61
3: C2-C3-N4-C5 59°; C3-N4-C6-C7 115°; N4-C6-C7-C8 -62°; C6-C7-C10-C11 170°; C7-C10-C11-O12 -90°; hydrogen bond N15-H···O12 1.87 Å, 1.29
4: C2-C3-N4-C5 85°; C3-N4-C6-C7 82°; N4-C6-C7-C8 -55°; C6-C7-C10-C11 85°; C7-C10-C11-O12 6°; hydrogen bond N15-H···O12 1.89 Å, 1.69
5: C2-C3-N4-C5 59°; C3-N4-C6-C7 109°; N4-C6-C7-C8 56°; C6-C7-C10-C11 62°; C7-C10-C11-O12 -142°; hydrogen bond N15-H···O12 1.88 Å, 2.64

**C[C@H]1c2c(NCNN)oc(F)c2O[C@]1(CO)C(=O)O**

1: C3-C4-N5-C6 -15°; C4-N5-C6-N7 -64°; N5-C6-N7-N8 -70°; C6-N7-N8-H28 -91°; O13-C14-C15-O16 175°; hydrogen bond O16-H···O18 2.01 Å, 0.00
2: C3-C4-N5-C6 131°; C4-N5-C6-N7 -54°; N5-C6-N7-N8 -53°; C6-N7-N8-H28 -147°; O13-C14-C15-O16 58°, 0.14
3: C3-C4-N5-C6 -128°; C4-N5-C6-N7 51°; N5-C6-N7-N8 52°; C6-N7-N8-H28 148°; O13-C14-C15-O16 -59°, 0.19
4: C3-C4-N5-C6 130°; C4-N5-C6-N7 96°; N5-C6-N7-N8 60°; C6-N7-N8-H28 -81°; O13-C14-C15-O16 -57°, 1.18
5: C3-C4-N5-C6 -115°; C4-N5-C6-N7 173°; N5-C6-N7-N8 -74°; C6-N7-N8-H28 -34°; O13-C14-C15-O16 58°, 1.72

**C[C@H]1c2c(NCNN)oc(F)c2O[C@@]1(CO)C(=O)O**

1: C3-C4-N5-C6 -130°; C4-N5-C6-N7 51°; N5-C6-N7-N8 52°; C6-N7-N8-H28 -94°; O13-C14-C15-O16 -175°; hydrogen bond O16-H···O18 2.10 Å, 0.00
2: C3-C4-N5-C6 113°; C4-N5-C6-N7 -62°; N5-C6-N7-N8 87°; C6-N7-N8-H28 34°; O13-C14-C15-O16 -60°, 0.67
3: C3-C4-N5-C6 -117°; C4-N5-C6-N7 -80°; N5-C6-N7-N8 -178°; C6-N7-N8-H28 153°; O13-C14-C15-O16 -175°; hydrogen bond O16-H···O18 2.10 Å, 1.54
4: C3-C4-N5-C6 -74°; C4-N5-C6-N7 -84°; N5-C6-N7-N8 58°; C6-N7-N8-H28 -37°; O13-C14-C15-O16 -175°; hydrogen bond O16-H···O18 2.10 Å, 1.55
5: C3-C4-N5-C6 -27°; C4-N5-C6-N7 -71°; N5-C6-N7-N8 175°; C6-N7-N8-H28 83°; O13-C14-C15-O16 -175°; hydrogen bond O16-H···O18 2.06 Å, 2.24

**O=C[C@H]1C[C@H]([N+](=O)[O-])CCC1=O**

1: O1-C2-C3-C4 -6°; C4-C5-N6-O7 -55°, 0.00
2: O1-C2-C3-C4 2°; C4-C5-N6-O7 108°, 0.23
3: O1-C2-C3-C4 5°; C4-C5-N6-O7 -43°, 1.96

**O/C(=C/CF)COc1ccccc1**

1: H14-O1-C2-C3 -169°; C2-C3-C4-F5 -92°; O1-C2-C6-O7 -34°; C2-C6-O7-C8 -79°; C6-O7-C8-C9 7°, 0.00
2: H14-O1-C2-C3 -172°; C2-C3-C4-F5 74°; O1-C2-C6-O7 -32°; C2-C6-O7-C8 -81°; C6-O7-C8-C9 11°, 0.55
3: H14-O1-C2-C3 -164°; C2-C3-C4-F5 -109°; O1-C2-C6-O7 -37°; C2-C6-O7-C8 175°; C6-O7-C8-C9 -177°, 1.08